**Binding of pairs of molecules, calculated (isolated molecules, best geometry found, against the relaxed molecules far apart, machine-learned potential, ±0.004 eV)**

| pair | energy gained on contact (eV) |
| --- | --- |
| C=CC[C@@H](N)O with Cc1ccccc1 | 0.091 |